# Calculated effects of one substituent (gas phase, 298.15 K, from a machine-learned potential, ±0.6 kcal/mol)

## Bond dissociation enthalpy

substituent      molecule                    product                           bond dissociation enthalpy (kcal/mol)
hydroxymethyl    NCc1cccc(NCCO)c1            NCc1c[c]ccc1 + [NH]CCO            99.9
carbamoyl        NCc1cccc(NCC(N)=O)c1        NCc1c[c]ccc1 + [NH]CC(N)=O        100.4
isopropyl        CC(C)CNc1cccc(CN)c1         CC(C)C[NH] + NCc1c[c]ccc1         100.4
methyl           CCNc1cccc(CN)c1             CC[NH] + NCc1c[c]ccc1             100.4
H                CNc1cccc(CN)c1              C[NH] + NCc1c[c]ccc1              100.5
cyclopropyl      NCc1cccc(NCC2CC2)c1         NCc1c[c]ccc1 + [NH]CC1CC1         100.8
methoxycarbonyl  COC(=O)CNc1cccc(CN)c1       COC(=O)C[NH] + NCc1c[c]ccc1       100.8
ethynyl          C#CCNc1cccc(CN)c1           C#CC[NH] + NCc1c[c]ccc1           100.9
carboxy          NCc1cccc(NCC(=O)O)c1        NCc1c[c]ccc1 + [NH]CC(=O)O        101.0
trifluoromethyl  NCc1cccc(NCC(F)(F)F)c1      NCc1c[c]ccc1 + [NH]CC(F)(F)F      101.1
aminomethyl      NCCNc1cccc(CN)c1            [NH]CCN + NCc1c[c]ccc1            101.2
phenyl           NCc1cccc(NCc2ccccc2)c1      NCc1c[c]ccc1 + [NH]Cc1ccccc1      101.2
mercapto         NCc1cccc(NCS)c1             NCc1c[c]ccc1 + [NH]CS             101.4
hydroxy          NCc1cccc(NCO)c1             NCc1c[c]ccc1 + [NH]CO             101.5
methoxy          COCNc1cccc(CN)c1            COC[NH] + NCc1c[c]ccc1            101.7
benzyl           NCc1cccc(NCCc2ccccc2)c1     NCc1c[c]ccc1 + [NH]CCc1ccccc1     102.0
acetamido        CC(=O)NCNc1cccc(CN)c1       CC(=O)NC[NH] + NCc1c[c]ccc1       102.3
nitro            NCc1cccc(NC[N+](=O)[O-])c1  NCc1c[c]ccc1 + [NH]C[N+](=O)[O-]  102.3
bromo            NCc1cccc(NCBr)c1            NCc1c[c]ccc1 + [NH]CBr            103.9
acetoxy          CC(=O)OCNc1cccc(CN)c1       CC(=O)OC[NH] + NCc1c[c]ccc1       104.2

substituent      molecule             product                      bond dissociation enthalpy (kcal/mol)
aminomethyl      NCc1ccncc1CN         NCc1c[c]ncc1CN + [H]         106.7
H                NCc1ccncc1           NCc1c[c]ncc1 + [H]           107.2
cyclopropyl      NCc1ccncc1C1CC1      NCc1c[c]ncc1C1CC1 + [H]      107.2
hydroxymethyl    NCc1ccncc1CO         NCc1c[c]ncc1CO + [H]         107.3
phenyl           NCc1ccncc1-c1ccccc1  NCc1c[c]ncc1-c1ccccc1 + [H]  107.3
vinyl            C=Cc1cnccc1CN        C=Cc1cn[c]cc1CN + [H]        107.5
dimethylamino    CN(C)c1cnccc1CN      CN(C)c1cn[c]cc1CN + [H]      107.5
methylthio       CSc1cnccc1CN         CSc1cn[c]cc1CN + [H]         107.5
methoxycarbonyl  COC(=O)c1cnccc1CN    COC(=O)c1cn[c]cc1CN + [H]    107.5
carbamoyl        NCc1ccncc1C(N)=O     NCc1c[c]ncc1C(N)=O + [H]     107.5
acetyl           CC(=O)c1cnccc1CN     CC(=O)c1cn[c]cc1CN + [H]     107.6
ethynyl          C#Cc1cnccc1CN        C#Cc1cn[c]cc1CN + [H]        107.6
carboxy          NCc1ccncc1C(=O)O     NCc1c[c]ncc1C(=O)O + [H]     107.6
acetamido        CC(=O)Nc1cnccc1CN    CC(=O)Nc1cn[c]cc1CN + [H]    107.7
trifluoromethyl  NCc1ccncc1C(F)(F)F   NCc1c[c]ncc1C(F)(F)F + [H]   107.7
mercapto         NCc1ccncc1S          NCc1c[c]ncc1S + [H]          107.8
cyano            N#Cc1cnccc1CN        N#Cc1cn[c]cc1CN + [H]        107.9
bromo            NCc1ccncc1Br         NCc1c[c]ncc1Br + [H]         108.0
amino            NCc1ccncc1N          NCc1c[c]ncc1N + [H]          108.2
fluoro           NCc1ccncc1F          NCc1c[c]ncc1F + [H]          108.3

## Deprotonation enthalpy

substituent      molecule                            product                                deprotonation enthalpy (kcal/mol)
nitro            CS(=O)(=O)N1CCC([N+](=O)[O-])CC1=O  CS(=O)(=O)N1CC[C-]([N+](=O)[O-])CC1=O  341.6
formyl           CS(=O)(=O)N1CCC(C=O)CC1=O           CS(=O)(=O)N1CC[C-](C=O)CC1=O           345.9
acetyl           CC(=O)C1CCN(S(C)(=O)=O)C(=O)C1      CC(=O)[C-]1CCN(S(C)(=O)=O)C(=O)C1      351.3
carboxy          CS(=O)(=O)N1CCC(C(=O)O)CC1=O        CS(=O)(=O)N1CC[C-](C(=O)O)CC1=O        352.6
methylsulfonyl   CS(=O)(=O)C1CCN(S(C)(=O)=O)C(=O)C1  CS(=O)(=O)[C-]1CCN(S(C)(=O)=O)C(=O)C1  354.9
cyano            CS(=O)(=O)N1CCC(C#N)CC1=O           CS(=O)(=O)N1CC[C-](C#N)CC1=O           356.5
methoxycarbonyl  COC(=O)C1CCN(S(C)(=O)=O)C(=O)C1     COC(=O)[C-]1CCN(S(C)(=O)=O)C(=O)C1     356.6
carbamoyl        CS(=O)(=O)N1CCC(C(N)=O)CC1=O        CS(=O)(=O)N1CC[C-](C(N)=O)CC1=O        359.9